# Enthalpies of isomers, computed (isolated molecules, 298.15 K)

## C11H18O2 (±0.01 eV)

| isomer | enthalpy above the lowest of these (eV) |
| --- | --- |
| CC(C)(C)[C@@H]1C=CCC[C@H]1C(=O)O | 0.000 |
| CC(C)(C)[C@@H]1C=CCC[C@@H]1C(=O)O | 0.166 |

## C19H34N2O (±0.04 eV)

| isomer | enthalpy above the lowest of these (eV) |
| --- | --- |
| C[C@@H](C(C)(C)N1CCCC1)[C@@]12COCC[C@@H]1[C@H]1CCC[C@H]1N2 | 0.000 |
| CO[C@@]12CC[C@@H]1NCC[C@@H](C[C@H]1CC[C@@H]3CCCC[C@H]3N1)C2 | 0.167 |

## C9H18O4S (±0.01 eV)

| isomer | enthalpy above the lowest of these (eV) |
| --- | --- |
| CO[C@@H]1CC[C@H](OC)[C@@H](S(C)(=O)=O)C1 | 0.000 |
| CO[C@@H]1CC[C@@H](OC)[C@H](S(C)(=O)=O)C1 | 0.040 |
| CO[C@@H]1CC[C@H](OC)[C@H](S(C)(=O)=O)C1 | 0.047 |
| CO[C@@H]1CC[C@@H](OC)[C@@H](S(C)(=O)=O)C1 | 0.097 |

## C5H4BrFN2O2S (±0.02 eV)

| isomer | enthalpy above the lowest of these (eV) |
| --- | --- |
| NS(=O)(=O)c1ccnc(F)c1Br | 0.000 |
| NS(=O)(=O)c1ccc(F)c(Br)n1 | 0.100 |
| COC(=O)[C@@H](F)c1snnc1Br | 0.825 |

## C11H18OS2 (±0.01 eV)

| isomer | enthalpy above the lowest of these (eV) |
| --- | --- |
| C1C[C@@H]2COCS[C@@]23CCCS[C@@H]3C1 | 0.000 |
| C1C[C@@H]2COCS[C@]23CCCS[C@@H]3C1 | 0.052 |
| C1C[C@@H]2COCS[C@@]23CCCS[C@H]3C1 | 0.215 |
| C1C[C@@H]2COCS[C@]23CCCS[C@H]3C1 | 0.527 |

## C6H8O (±0.007 eV)

| isomer | enthalpy above the lowest of these (eV) |
| --- | --- |
| C#C/C(C)=C/OC | 0.000 |
| C#C/C(C)=C\OC | 0.047 |

## C16H16O2 (±0.012 eV)

| isomer | enthalpy above the lowest of these (eV) |
| --- | --- |
| O[C@@H](/C=C/Cc1ccccc1)Oc1ccccc1 | 0.000 |
| O[C@@H](/C=C\Cc1ccccc1)Oc1ccccc1 | 0.065 |

## C5H7FO2 (±0.008 eV)

| isomer | enthalpy above the lowest of these (eV) |
| --- | --- |
| CC(=O)OC/C=C/F | 0.000 |
| CC(=O)OC/C=C\F | 0.007 |